**Computed isomers (isolated molecules, 298.15 K)**

C6H7O4PS (±0.01 eV)

isomer	relative enthalpy (eV)
O=P(O)(O)O/C=C/c1cccs1	0.063
O=P(O)(O)O/C=C\c1cccs1	0.000

C7H10N2O2 (±0.02 eV)

isomer	relative enthalpy (eV)
CC(=O)CC(=O)N(C)CC#N	0.072
CC(=O)CN(C)C(=O)CC#N	0.000

C12H23FN2O3S3 (±0.013 eV)

isomer	relative enthalpy (eV)
CC(C)(OCS(N)(=O)=O)[C@]12SCCC[C@H]1C[C@@H](F)S[C@@H]2N	0.189
CC(C)(OCS(N)(=O)=O)[C@]12SCCC[C@H]1C[C@@H](F)S[C@H]2N	0.171
CC(C)(OCS(N)(=O)=O)[C@]12SCCC[C@H]1C[C@H](F)S[C@H]2N	0.081
CC(C)(OCS(N)(=O)=O)[C@]12SCCC[C@H]1C[C@H](F)S[C@@H]2N	0.000